# Electron affinities of radicals (calculated, gas phase, 298.15 K, ±2 kJ/mol)

radical	anion	electron affinity (kJ/mol)
NC([CH]C(=O)O)CCc1ccccc1	NC([CH-]C(=O)O)CCc1ccccc1	197.1
NC(CCc1ccccc1)CC([O])=O	NC(CCc1ccccc1)CC(=O)[O-]	349.4